# Calculated deprotonation enthalpies (isolated molecules, 298.15 K, ±2 kJ/mol)

## C=CC(NCC(C)=O)C(=O)O

ion formed: atom, deprotonation enthalpy (kJ/mol)
C=CC(NCC(C)=O)C(=O)[O-]: O, 1393.7
C=C[C-](NCC(C)=O)C(=O)O: C, 1453.1
C=CC(N[CH-]C(C)=O)C(=O)O: C, 1462.7
C=CC(NCC([CH2-])=O)C(=O)O: C, 1474.2

## CSc1ncc(NC(C)=O)cn1

CSc1ncc([N-]C(C)=O)cn1: N, 1411.2
[CH2-]C(=O)Nc1cnc(SC)nc1: C, 1504.9

## CN(C)C1CCCC(CN)O1

CN(C)C1CCCC(C[NH-])O1: N, 1652.7

## O=NOCB(O)O

O=NOCB([O-])O: O, 1476.0

## COc1ccc2ccc(C(C)=O)nc2c1

[CH2-]C(=O)c1ccc2ccc(OC)cc2n1: C, 1511.3